## Heats of reaction, calculated (isolated molecules, 298.15 K, machine-learned potential, ±3 kJ/mol)

reaction: ΔH (kJ/mol)
COC(=O)CNc1cccc(C)c1 + O[N+](=O)[O-] ⇌ COC(=O)CNc1cc(C)cc([N+](=O)[O-])c1 + O: -131.7
COC(=O)CNc1cccc(C)c1 + O[N+](=O)[O-] ⇌ COC(=O)CNc1ccc([N+](=O)[O-])c(C)c1 + O: -129.5
COC(=O)CNc1cccc(C)c1 + ClCl ⇌ COC(=O)CNc1cccc(C)c1Cl + Cl: -129.9
COC(=O)CNc1cccc(C)c1 + O ⇌ CO + Cc1cccc(NCC(=O)O)c1: 21.5
COC(=O)CNc1cccc(C)c1 + ClCl ⇌ Cc1cccc(NCC(=O)OCCl)c1 + Cl: -113.3
COC(=O)CNc1cccc(C)c1 + C ⇌ CCNc1cccc(C)c1 + COC=O: 37.6
COC(=O)CNc1cccc(C)c1 + ClCl ⇌ COC(=O)CNc1cc(C)ccc1Cl + Cl: -126.9
COC(=O)CNc1cccc(C)c1 + ClCl ⇌ COC(=O)C(Cl)Nc1cccc(C)c1 + Cl: -128.4
C=CC1C(=O)NC(=O)C1N + Br ⇌ NC1C(=O)NC(=O)C1CCBr: -77.9
C=CC1C(=O)NC(=O)C1N + ClCl ⇌ C=CC1(Cl)C(=O)NC(=O)C1N + Cl: -113.3
C=CC1C(=O)NC(=O)C1N + BrBr ⇌ NC1C(=O)NC(=O)C1C(Br)CBr: -129.0
C=CC1C(=O)NC(=O)C1N + C=CC=C ⇌ NC1C(=O)NC(=O)C1C1CC=CCC1: -170.3
C=CC1C(=O)NC(=O)C1N + O ⇌ CC(O)C1C(=O)NC(=O)C1N: -64.1
C=CC1C(=O)NC(=O)C1N + ClCl ⇌ C=CC1C(=O)NC(=O)C1(N)Cl + Cl: -133.6
C=CC1C(=O)NC(=O)C1N + [H][H] ⇌ CCC1C(=O)NC(=O)C1N: -131.5
C=CC1C(=O)NC(=O)C1N + Cl ⇌ NC1C(=O)NC(=O)C1CCCl: -68.4